**Geometry of CC(=O)N[C@@H](C(C)=O)[C@@](C)(CN)c1ccccc1/C=N/O, C15H21N3O3 (calculated, gas phase, Å, at the energy minimum)**

Rotational constants (GHz): 0.449, 0.259, 0.231

42
CC(=O)N[C@@H](C(C)=O)[C@@](C)(CN)c1ccccc1/C=N/O C15H21N3O3
H -3.40 -0.25 1.60
N 0.56 2.86 0.49
C 0.14 -1.70 -1.56
H -3.20 0.48 -3.69
C 0.96 -2.61 -0.69
O -3.32 0.11 -0.43
C -2.86 0.18 -1.56
H -1.21 1.63 0.55
C 1.26 0.14 0.82
H 3.71 -0.93 3.70
H 2.02 0.11 -1.85
H 0.76 2.63 1.46
C -0.36 1.87 -0.08
C 1.68 -0.85 3.01
H -0.73 2.27 -1.02
H 0.10 3.77 0.50
H 1.89 -2.11 -0.41
H 1.29 -1.34 3.89
C 0.42 0.57 -0.41
H -0.80 -1.58 3.09
O -2.83 -0.59 2.30
O 0.05 -1.87 -2.75
H -4.57 -0.15 -2.76
N -1.54 -0.02 -1.84
C -0.62 -0.78 2.37
C -0.59 -0.53 -0.89
H 0.68 1.05 -2.49
H 0.44 -2.85 0.23
H 1.86 1.83 -1.44
H -1.30 -0.17 -2.81
C -3.72 0.53 -2.74
H 1.20 -3.51 -1.25
H -4.11 1.54 -2.59
N -1.60 -0.12 1.88
H -1.15 -0.91 -0.04
C 3.52 0.01 1.78
C 3.04 -0.62 2.91
H 3.05 0.86 -0.10
H 4.57 0.23 1.66
C 1.31 0.90 -1.61
C 2.63 0.37 0.76
C 0.77 -0.46 2.01